Relaxed molecules, calculated positions (Å). Atoms in the order of the SMILES, hydrogens last

# C/N=C(/C[S@](C)=O)[Si](C)(C)C

N2=C3 Z: C1 and Si8 on the same side

{"atoms": ["C", "N", "C", "C", "S", "C", "O", "Si", "C", "C", "C", "H", "H", "H", "H", "H", "H", "H", "H", "H", "H", "H", "H", "H", "H", "H", "H", "H"],
 "positions": [[0.577, -1.259, 2.197], [1.141, -1.24, 0.861], [0.488, -0.703, -0.103], [1.216, -0.736, -1.429], [2.065, 0.838, -1.78], [3.31, 0.729, -0.498], [1.137, 1.929, -1.377], [-1.26, 0.099, -0.056], [-1.25, 1.664, 0.954], [-2.478, -1.152, 0.626], [-1.779, 0.476, -1.807], [0.331, -2.289, 2.456], [-0.311, -0.639, 2.329], [1.342, -0.924, 2.896], [1.978, -1.516, -1.433], [0.539, -0.873, -2.271], [3.853, 1.671, -0.532], [2.832, 0.588, 0.468], [3.978, -0.101, -0.721], [-0.531, 2.361, 0.526], [-0.992, 1.495, 1.999], [-2.24, 2.126, 0.925], [-2.339, -1.363, 1.685], [-3.493, -0.772, 0.492], [-2.408, -2.097, 0.084], [-1.101, 1.193, -2.27], [-1.825, -0.423, -2.425], [-2.78, 0.912, -1.795]]}

# N#Cc1ccc([C@H]2C=C2Br)cc1

{"atoms": ["N", "C", "C", "C", "C", "C", "C", "C", "C", "Br", "C", "C", "H", "H", "H", "H", "H", "H"],
 "positions": [[-3.91, -0.024, 2.811], [-2.966, 0.044, 2.143], [-1.796, 0.126, 1.318], [-1.261, -1.032, 0.749], [-0.128, -0.951, -0.044], [0.489, 0.279, -0.282], [1.708, 0.386, -1.128], [2.747, -0.737, -1.148], [1.998, -0.617, -2.192], [1.457, -1.246, -3.835], [-0.057, 1.429, 0.288], [-1.191, 1.362, 1.084], [-1.736, -1.985, 0.933], [0.281, -1.85, -0.485], [2.055, 1.406, -1.271], [3.507, -1.23, -0.573], [0.413, 2.386, 0.106], [-1.609, 2.254, 1.525]]}

# NC/N=C/C=C\c1ccc(F)cc1

N3=C4 E: C2 and C5 on opposite sides
C5=C6 Z: C4 and C7 on the same side

{"atoms": ["N", "C", "N", "C", "C", "C", "C", "C", "C", "C", "F", "C", "C", "H", "H", "H", "H", "H", "H", "H", "H", "H", "H", "H"],
 "positions": [[3.778, -0.839, -2.454], [3.168, 0.188, -1.64], [2.837, -0.27, -0.295], [1.633, -0.089, 0.088], [1.22, -0.474, 1.431], [-0.03, -0.405, 1.922], [-1.255, -0.041, 1.196], [-2.214, 0.753, 1.834], [-3.384, 1.13, 1.189], [-3.597, 0.683, -0.103], [-4.727, 1.036, -0.733], [-2.691, -0.129, -0.759], [-1.522, -0.489, -0.101], [3.146, -1.623, -2.546], [4.606, -1.19, -1.99], [2.283, 0.566, -2.163], [3.879, 1.007, -1.538], [0.896, 0.393, -0.561], [2.025, -0.789, 2.081], [-0.163, -0.624, 2.975], [-2.034, 1.092, 2.846], [-4.124, 1.751, 1.671], [-2.909, -0.478, -1.758], [-0.824, -1.155, -0.59]]}

# C#CC[C@](N)(C#N)CB(O)O

{"atoms": ["C", "C", "C", "C", "N", "C", "N", "C", "B", "O", "O", "H", "H", "H", "H", "H", "H", "H", "H", "H"],
 "positions": [[-0.096, 2.655, -0.904], [0.332, 1.914, -0.056], [0.867, 1.025, 0.968], [0.268, -0.395, 0.935], [-1.17, -0.326, 1.222], [0.97, -1.157, 1.997], [1.488, -1.753, 2.844], [0.497, -1.093, -0.412], [-0.4, -0.641, -1.646], [0.14, -0.84, -2.881], [-1.675, -0.192, -1.539], [-0.485, 3.295, -1.656], [0.693, 1.456, 1.957], [1.947, 0.938, 0.848], [-1.533, -1.26, 1.372], [-1.335, 0.191, 2.078], [0.301, -2.162, -0.276], [1.555, -1.025, -0.673], [-0.485, -0.611, -3.573], [-1.879, -0.021, -0.607]]}

# CP(C)[C@H](CC(=O)O)C(=O)O

C4 [C@H]: H18, C5, C9 anticlockwise seen from P2

{"atoms": ["C", "P", "C", "C", "C", "C", "O", "O", "C", "O", "O", "H", "H", "H", "H", "H", "H", "H", "H", "H", "H", "H"],
 "positions": [[2.007, 1.17, 1.482], [1.705, 0.179, -0.031], [1.306, 1.529, -1.209], [0.009, -0.534, 0.312], [-0.425, -1.363, -0.887], [-1.68, -2.14, -0.604], [-2.249, -2.19, 0.455], [-2.105, -2.805, -1.695], [-1.02, 0.51, 0.617], [-1.719, 1.053, -0.204], [-1.061, 0.831, 1.925], [1.246, 1.926, 1.661], [2.976, 1.655, 1.371], [2.058, 0.51, 2.347], [0.534, 2.204, -0.841], [0.984, 1.113, -2.162], [2.222, 2.093, -1.385], [0.128, -1.169, 1.189], [-0.615, -0.727, -1.751], [0.356, -2.069, -1.17], [-2.906, -3.276, -1.433], [-1.749, 1.504, 2.013]]}

# CC(=O)OBCc1ccc(N)cc1

{"atoms": ["C", "C", "O", "O", "B", "C", "C", "C", "C", "C", "N", "C", "C", "H", "H", "H", "H", "H", "H", "H", "H", "H", "H", "H", "H"],
 "positions": [[-2.424, -0.56, 0.262], [-2.037, 0.548, 1.185], [-1.767, 0.446, 2.346], [-2.064, 1.775, 0.564], [-1.0, 2.63, 0.521], [0.46, 2.175, 0.904], [0.829, 0.853, 0.272], [1.039, -0.298, 1.028], [1.324, -1.519, 0.428], [1.408, -1.625, -0.961], [1.755, -2.836, -1.567], [1.205, -0.476, -1.728], [0.92, 0.737, -1.117], [-1.631, -0.68, -0.477], [-2.548, -1.479, 0.822], [-3.34, -0.299, -0.264], [-1.266, 3.717, 0.113], [1.174, 2.947, 0.612], [0.519, 2.089, 1.992], [0.96, -0.246, 2.107], [1.486, -2.396, 1.042], [1.431, -2.93, -2.515], [1.523, -3.65, -1.022], [1.278, -0.534, -2.807], [0.768, 1.612, -1.736]]}